Bond dissociation enthalpies (calculated, isolated molecules, 298.15 K, machine-learned potential, ±0.6 kcal/mol)

CN(C)CNC(=O)c1cccc(CO)c1:

bond  radicals formed                                        bond dissociation enthalpy (kcal/mol)
C-N   methyl radical ([CH3]) + C[N]CNC(=O)c1cccc(CO)c1       79.6
C-N   C[N]C + [CH2]NC(=O)c1cccc(CO)c1                        75.4
C-N   [CH2]N(C)C + [NH]C(=O)c1cccc(CO)c1                     89.0
C-N   CN(C)C[NH] + O=[C]c1cccc(CO)c1                         96.8
C-C   CN(C)CN[C]=O + OCc1c[c]ccc1                            100.6
C-C   CN(C)CNC(=O)c1c[c]ccc1 + [CH2]O                        99.4
C-O   [CH2]c1cccc(C(=O)NCN(C)C)c1 + hydroxyl radical ([OH])  81.5
C-H   [CH2]N(C)CNC(=O)c1cccc(CO)c1 + hydrogen atom ([H])     93.5
C-H   CN(C)[CH]NC(=O)c1cccc(CO)c1 + hydrogen atom ([H])      92.3
N-H   CN(C)C[N]C(=O)c1cccc(CO)c1 + hydrogen atom ([H])       106.3
C-H   CN(C)CNC(=O)c1[c]ccc(CO)c1 + hydrogen atom ([H])       110.8
C-H   CN(C)CNC(=O)c1c[c]cc(CO)c1 + hydrogen atom ([H])       112.8
C-H   CN(C)CNC(=O)c1cc[c]c(CO)c1 + hydrogen atom ([H])       112.9
C-H   CN(C)CNC(=O)c1cccc([CH]O)c1 + hydrogen atom ([H])      84.1
O-H   CN(C)CNC(=O)c1cccc(C[O])c1 + hydrogen atom ([H])       104.9
C-H   CN(C)CNC(=O)c1[c]c(CO)ccc1 + hydrogen atom ([H])       110.8

CN(C)CNC(=O)c1cccc(Cl)c1:

bond  radicals formed                                     bond dissociation enthalpy (kcal/mol)
C-N   methyl radical ([CH3]) + C[N]CNC(=O)c1cccc(Cl)c1    79.6
C-N   C[N]C + [CH2]NC(=O)c1cccc(Cl)c1                     75.6
C-N   [CH2]N(C)C + [NH]C(=O)c1cccc(Cl)c1                  89.3
C-N   CN(C)C[NH] + O=[C]c1cccc(Cl)c1                      97.3
C-C   CN(C)CN[C]=O + Clc1c[c]ccc1                         100.4
C-Cl  CN(C)CNC(=O)c1c[c]ccc1 + chlorine atom ([Cl])       96.7
C-H   [CH2]N(C)CNC(=O)c1cccc(Cl)c1 + hydrogen atom ([H])  92.2
C-H   CN(C)[CH]NC(=O)c1cccc(Cl)c1 + hydrogen atom ([H])   92.4
N-H   CN(C)C[N]C(=O)c1cccc(Cl)c1 + hydrogen atom ([H])    106.2
C-H   CN(C)CNC(=O)c1[c]ccc(Cl)c1 + hydrogen atom ([H])    112.1
C-H   CN(C)CNC(=O)c1c[c]cc(Cl)c1 + hydrogen atom ([H])    113.0
C-H   CN(C)CNC(=O)c1cc[c]c(Cl)c1 + hydrogen atom ([H])    114.7
C-H   CN(C)CNC(=O)c1[c]c(Cl)ccc1 + hydrogen atom ([H])    112.4